Calculated vibrations (isolated molecules, harmonic)

**C#Cc1ccc(Cl)c(SC)c1Cl, C9H6Cl2S**

Vibrational wavenumbers, cm⁻¹: 51, 68, 83, 123, 164, 166, 214, 221, 227, 304, 351, 361, 387, 424, 496, 534, 584, 606, 636, 648, 664, 724, 750, 790, 839, 892, 974, 978, 998, 1112, 1167, 1180, 1245, 1270, 1352, 1375, 1465, 1474, 1490, 1579, 1612, 2171, 3051, 3149, 3151, 3208, 3223, 3462
Zero-point energy: 3.223 eV
Entropy at 298.15 K (vibrations below 60 cm^-1 counted as 60): 463.9 J/(mol K)
Rotational constants (GHz): 0.923, 0.527, 0.352

**CC[C@@H](CO)CSC, C6H14OS**

Vibrational wavenumbers, cm⁻¹: 59, 87, 96, 146, 180, 202, 220, 224, 306, 337, 353, 423, 531, 547, 722, 768, 796, 831, 889, 904, 973, 984, 1010, 1023, 1079, 1110, 1119, 1176, 1192, 1264, 1282, 1296, 1325, 1358, 1378, 1393, 1409, 1423, 1446, 1465, 1477, 1495, 1497, 1510, 1513, 1517, 3000, 3027, 3034, 3043, 3045, 3046, 3067, 3084, 3096, 3118, 3120, 3135, 3148, 3736
Zero-point energy: 5.333 eV
Entropy at 298.15 K (vibrations below 60 cm^-1 counted as 60): 421.5 J/(mol K)
Rotational constants (GHz): 2.377, 1.039, 0.866

**C=C[C@@H]1CC[C@@]2(C(C)=O)CCC[C@H]12, C12H18O**

Vibrational wavenumbers, cm⁻¹: 49, 73, 106, 123, 141, 176, 189, 236, 271, 302, 323, 349, 380, 469, 479, 513, 557, 621, 641, 666, 679, 744, 781, 817, 864, 881, 902, 929, 931, 963, 972, 984, 1000, 1003, 1028, 1035, 1056, 1061, 1121, 1130, 1159, 1164, 1186, 1214, 1221, 1235, 1260, 1279, 1286, 1307, 1313, 1319, 1329, 1334, 1346, 1352, 1381, 1392, 1407, 1468, 1474, 1486, 1490, 1496, 1500, 1511, 1516, 1688, 1757, 2977, 3032, 3042, 3045, 3047, 3049, 3064, 3076, 3090, 3104, 3111, 3112, 3120, 3138, 3142, 3160, 3175, 3233
Zero-point energy: 7.509 eV
Entropy at 298.15 K (vibrations below 60 cm^-1 counted as 60): 460.2 J/(mol K)
Rotational constants (GHz): 1.104, 0.729, 0.645

**CN(CCN)N=O, C3H9N3O**

Vibrational wavenumbers, cm⁻¹: 76, 130, 162, 186, 237, 271, 364, 376, 418, 527, 687, 807, 840, 924, 976, 1022, 1062, 1108, 1155, 1160, 1282, 1325, 1340, 1392, 1410, 1422, 1446, 1458, 1490, 1500, 1516, 1532, 1664, 3002, 3044, 3059, 3112, 3121, 3124, 3163, 3508, 3596
Zero-point energy: 3.719 eV
Entropy at 298.15 K (vibrations below 60 cm^-1 counted as 60): 367.1 J/(mol K)
Rotational constants (GHz): 3.649, 2.133, 1.593

**C=C(/C=C\C(C)C)CC#N, C9H13N**

Vibrational wavenumbers, cm⁻¹: 36, 62, 71, 128, 162, 199, 226, 250, 302, 341, 356, 361, 403, 437, 537, 569, 664, 727, 804, 824, 904, 932, 937, 940, 960, 969, 976, 993, 1004, 1137, 1157, 1197, 1214, 1244, 1277, 1336, 1356, 1360, 1401, 1418, 1445, 1463, 1472, 1493, 1497, 1510, 1517, 1689, 1694, 2303, 3029, 3031, 3048, 3065, 3086, 3102, 3109, 3114, 3118, 3121, 3142, 3156, 3251
Zero-point energy: 5.370 eV
Entropy at 298.15 K (vibrations below 60 cm^-1 counted as 60): 440.8 J/(mol K)
Rotational constants (GHz): 2.966, 0.566, 0.549

**O=C(/C=C(/O)S)CB(O)O, C4H7BO4S**

Vibrational wavenumbers, cm⁻¹: 32, 61, 83, 152, 187, 219, 281, 347, 374, 395, 421, 446, 500, 578, 584, 613, 648, 692, 756, 761, 808, 833, 884, 930, 982, 1036, 1099, 1116, 1157, 1221, 1238, 1314, 1380, 1429, 1453, 1460, 1550, 1661, 2231, 3027, 3124, 3212, 3705, 3802, 3850
Zero-point energy: 3.263 eV
Entropy at 298.15 K (vibrations below 60 cm^-1 counted as 60): 427.9 J/(mol K)
Rotational constants (GHz): 2.639, 0.510, 0.446